Electron affinities of radicals (computed, gas phase, 298.15 K, machine-learned potential, ±0.5 kcal/mol)

| radical | anion | electron affinity (kcal/mol) |
| --- | --- | --- |
| [CH2]C(=O)c1ccc(F)nn1 | [CH2-]C(=O)c1ccc(F)nn1 | 55.2 |
| CCC[N]C(=O)OCC1CC1 | CCC[N-]C(=O)OCC1CC1 | 61.3 |
| C[Si](C)(C)[C]1CCC(c2ccncc2)C1=O | C[Si](C)(C)[C-]1CCC(c2ccncc2)C1=O | 55.4 |
| C[Si](C)(C)C1CC[C](c2ccncc2)C1=O | C[Si](C)(C)C1CC[C-](c2ccncc2)C1=O | 56.8 |
| CCCOC(=O)[C](N)Br | CCCOC(=O)[C-](N)Br | 32.7 |
| CC(C)COC(=O)[C](O)C(C)(C)C | CC(C)COC(=O)[C-](O)C(C)(C)C | 28.2 |
| CC(C)COC(=O)C([O])C(C)(C)C | CC(C)COC(=O)C([O-])C(C)(C)C | 58.3 |
| [N-]=[N+]=CC(=O)[CH]B(O)O | [N-]=[N+]=CC(=O)[CH-]B(O)O | 64.0 |
| [N-]=[N+]=CC(=O)CB([O])O | [N-]=[N+]=CC(=O)CB([O-])O | 82.6 |